# Conformers (computed, isolated molecules, atoms numbered as in the SMILES, hydrogens last, machine-learned potential, ±0.4 kJ/mol)

## CC(=O)O[C@@H]1CCC(=O)[C@H](Br)C1

conformer	shape	ΔE (kJ/mol)
1	C1-C2-O4-C5 -176°; C2-O4-C5-C6 -164°	0.0
2	C1-C2-O4-C5 179°; C2-O4-C5-C6 -81°	4.5
3	C1-C2-O4-C5 180°; C2-O4-C5-C6 -81°	4.7
4	C1-C2-O4-C5 -180°; C2-O4-C5-C6 -157°	4.9
5	C1-C2-O4-C5 -179°; C2-O4-C5-C6 -160°	15.1

## Fc1ccc([C@@H]2N[C@@H]2Br)cc1

conformer	shape	ΔE (kJ/mol)
1	C4-C5-C6-N7 4°	0.0
2	C4-C5-C6-N7 -32°	6.8